Bond strengths (computed, isolated molecules, 298.15 K, ±0.6 kcal/mol)

CC(=O)Oc1nccc(C(=O)O)n1:

| bond | radicals formed | bond dissociation enthalpy (kcal/mol) |
| --- | --- | --- |
| C-C | [CH3] + O=[C]Oc1nccc(C(=O)O)n1 | 94.0 |
| C-O | C[C]=O + [O]c1nccc(C(=O)O)n1 | 87.1 |
| C-O | CC([O])=O + O=C(O)c1ccn[c]n1 | 101.5 |
| C-C | CC(=O)Oc1n[c]ccn1 + O=[C]O | 100.4 |
| C-O | CC(=O)Oc1nccc([C]=O)n1 + [OH] | 112.8 |
| C-H | [CH2]C(=O)Oc1nccc(C(=O)O)n1 + [H] | 98.8 |
| C-H | CC(=O)Oc1n[c]cc(C(=O)O)n1 + [H] | 108.7 |
| C-H | CC(=O)Oc1nc[c]c(C(=O)O)n1 + [H] | 118.1 |
| O-H | CC(=O)Oc1nccc(C([O])=O)n1 + [H] | 113.2 |

CC(=O)Oc1nccc(C(C)=O)n1:

| bond | radicals formed | bond dissociation enthalpy (kcal/mol) |
| --- | --- | --- |
| C-C | [CH3] + CC(=O)c1ccnc(O[C]=O)n1 | 93.6 |
| C-O | C[C]=O + CC(=O)c1ccnc([O])n1 | 86.7 |
| C-O | CC([O])=O + CC(=O)c1ccn[c]n1 | 101.2 |
| C-C | CC(=O)Oc1n[c]ccn1 + C[C]=O | 93.2 |
| C-C | CC(=O)Oc1nccc([C]=O)n1 + [CH3] | 89.9 |
| C-H | [CH2]C(=O)Oc1nccc(C(C)=O)n1 + [H] | 98.8 |
| C-H | CC(=O)Oc1n[c]cc(C(C)=O)n1 + [H] | 108.2 |
| C-H | CC(=O)Oc1nc[c]c(C(C)=O)n1 + [H] | 117.4 |
| C-H | [CH2]C(=O)c1ccnc(OC(C)=O)n1 + [H] | 95.4 |